Acidities, calculated (gas phase, 298.15 K, ±2 kJ/mol):

**O=C(O)CC#CCBr**

| ion formed | atom | deprotonation enthalpy (kJ/mol) |
| --- | --- | --- |
| O=C([O-])CC#CCBr | O | 1406.2 |

**C=CC1CC(O)CCC1=O**

| ion formed | atom | deprotonation enthalpy (kJ/mol) |
| --- | --- | --- |
| C=C[C-]1CC(O)CCC1=O | C | 1450.2 |
| C=CC1CC(O)C[CH-]C1=O | C | 1514.0 |
| C=CC1CC([O-])CCC1=O | O | 1516.4 |